**Calculated electron affinities of radicals (isolated molecules, 298.15 K, ±0.03 eV)**

| radical | anion | electron affinity (eV) |
| --- | --- | --- |
| COCCC(=O)OC(=O)[CH]F | COCCC(=O)OC(=O)[CH-]F | 2.273 |
| COc1ccc(CC(=O)OC(=O)[CH]S)cc1 | COc1ccc(CC(=O)OC(=O)[CH-]S)cc1 | 2.417 |
| CP(C)CC(=O)OC(=O)[CH]C1CCC1 | CP(C)CC(=O)OC(=O)[CH-]C1CCC1 | 2.446 |
| COCCC(=O)OC(=O)[CH]SC | COCCC(=O)OC(=O)[CH-]SC | 2.447 |
| CP(C)[CH]C(=O)OC(=O)CC1CCC1 | CP(C)[CH-]C(=O)OC(=O)CC1CCC1 | 2.484 |
| COc1ccc([CH]C(=O)OC(=O)CS)cc1 | COc1ccc([CH-]C(=O)OC(=O)CS)cc1 | 2.511 |
| COCCC(=O)OC(=O)[CH]c1ccccc1 | COCCC(=O)OC(=O)[CH-]c1ccccc1 | 2.567 |
| COC[CH]C(=O)OC(=O)CSC | COC[CH-]C(=O)OC(=O)CSC | 2.584 |
| COC[CH]C(=O)OC(=O)Cc1ccccc1 | COC[CH-]C(=O)OC(=O)Cc1ccccc1 | 2.652 |
| CP(C)[CH]C(=O)OC(=O)C[SiH3] | CP(C)[CH-]C(=O)OC(=O)C[SiH3] | 2.730 |
| COC[CH]C(=O)OC(=O)CF | COC[CH-]C(=O)OC(=O)CF | 2.776 |
| COc1ccc(CC(=O)OC(=O)C[S])cc1 | COc1ccc(CC(=O)OC(=O)C[S-])cc1 | 2.919 |
| CP(C)CC(=O)OC(=O)[CH][SiH3] | CP(C)CC(=O)OC(=O)[CH-][SiH3] | 2.963 |